Molecules relaxed and distorted, calculated positions (Å). Atoms in the order of the SMILES, hydrogens last

CC(=O)O/C=C/C=C/C=C\[SiH3]

4.353 eV higher:
23
positions
C 1.530 -4.879 1.670
C 1.414 -3.401 2.182
O 1.791 -2.839 3.151
O 0.829 -2.774 1.103
C 0.709 -1.240 1.219
C 0.162 -0.692 0.437
C 0.016 0.848 0.406
C -0.501 1.628 -0.542
C -0.589 3.121 -0.502
C -1.193 3.848 -1.399
Si -1.802 3.252 -2.999
H 2.179 -4.866 0.908
H 1.940 -5.420 2.556
H 0.448 -5.231 1.463
H 1.059 -1.017 2.204
H -0.084 -1.215 -0.582
H 0.389 1.290 1.350
H -0.870 1.045 -1.383
H -0.277 3.516 0.528
H -1.132 4.952 -1.098
H -2.816 4.415 -3.392
H -2.417 2.072 -3.027
H -0.702 3.357 -3.977

Relaxed:
23
positions
C 1.522 -4.841 1.762
C 1.439 -3.390 2.115
O 1.802 -2.883 3.139
O 0.878 -2.690 1.085
C 0.738 -1.332 1.255
C 0.196 -0.601 0.277
C 0.026 0.827 0.399
C -0.512 1.603 -0.563
C -0.665 3.034 -0.420
C -1.177 3.866 -1.351
Si -1.813 3.393 -3.031
H 2.118 -4.962 0.861
H 1.970 -5.386 2.585
H 0.525 -5.223 1.554
H 1.088 -0.944 2.199
H -0.126 -1.089 -0.635
H 0.357 1.290 1.323
H -0.842 1.141 -1.487
H -0.328 3.446 0.527
H -1.213 4.919 -1.090
H -2.799 4.402 -3.465
H -2.463 2.068 -3.014
H -0.721 3.355 -4.028

C=C[C@@H](OC/C=C/SC)[Si](C)(C)C

Relaxed:
33
positions
C 0.783 -1.715 -2.510
C 1.000 -0.664 -1.718
C 0.412 -0.483 -0.354
O -0.666 -1.381 -0.094
C -1.899 -0.957 -0.665
C -2.480 0.204 0.076
C -2.779 1.363 -0.515
S -3.593 2.681 0.296
C -2.931 4.066 -0.646
Si 1.675 -0.796 1.033
C 2.139 -2.599 0.998
C 3.170 0.284 0.731
C 0.857 -0.345 2.647
H 1.261 -1.791 -3.476
H 0.121 -2.512 -2.203
H 1.672 0.123 -2.044
H 0.064 0.555 -0.252
H -1.766 -0.707 -1.721
H -2.558 -1.823 -0.597
H -2.657 0.071 1.138
H -2.585 1.507 -1.574
H -3.440 4.959 -0.293
H -3.139 3.939 -1.706
H -1.862 4.175 -0.485
H 1.252 -3.219 1.131
H 2.847 -2.840 1.791
H 2.594 -2.864 0.044
H 2.897 1.340 0.687
H 3.899 0.166 1.534
H 3.664 0.022 -0.206
H 0.571 0.707 2.666
H 1.524 -0.527 3.493
H -0.044 -0.943 2.793

0.356 eV higher:
33
positions
C 0.735 -1.707 -2.414
C 1.000 -0.664 -1.718
C 0.412 -0.483 -0.354
O -0.666 -1.381 -0.094
C -1.899 -0.957 -0.665
C -2.480 0.204 0.076
C -2.779 1.363 -0.515
S -3.593 2.681 0.296
C -2.931 4.066 -0.646
Si 1.675 -0.796 1.033
C 2.139 -2.599 0.998
C 3.170 0.284 0.731
C 0.857 -0.345 2.647
H 1.261 -1.791 -3.476
H 0.121 -2.512 -2.203
H 1.672 0.123 -2.044
H 0.064 0.555 -0.252
H -1.766 -0.707 -1.721
H -2.558 -1.823 -0.597
H -2.657 0.071 1.138
H -2.585 1.507 -1.574
H -3.440 4.959 -0.293
H -3.139 3.939 -1.706
H -1.862 4.175 -0.485
H 1.252 -3.219 1.131
H 2.847 -2.840 1.791
H 2.594 -2.864 0.044
H 2.897 1.340 0.687
H 3.899 0.166 1.534
H 3.664 0.022 -0.206
H 0.571 0.707 2.666
H 1.524 -0.527 3.493
H -0.044 -0.943 2.793

N#CC(CCO)CCO

1.199 eV higher:
20
positions
N -1.596 -0.190 -2.090
C -0.967 -0.137 -1.124
C -0.100 -0.067 -0.067
C 0.886 1.218 -0.252
C 0.008 2.501 -0.415
O -0.638 2.706 0.863
C 0.800 -1.366 0.092
C -0.019 -2.517 0.396
O -0.837 -2.326 1.558
H -0.664 0.154 0.797
H 1.545 1.226 0.562
H 1.411 1.060 -1.093
H -0.618 2.464 -1.225
H 0.810 3.286 -0.522
H -1.175 3.455 0.767
H 1.431 -1.422 -0.743
H 1.393 -1.156 0.917
H -0.760 -2.617 -0.406
H 0.593 -3.425 0.463
H -1.428 -3.021 1.674

Relaxed:
20
positions
N -1.648 -0.231 -2.135
C -0.955 -0.131 -1.214
C -0.047 -0.008 -0.068
C 0.867 1.208 -0.247
C 0.109 2.511 -0.358
O -0.611 2.688 0.854
C 0.759 -1.298 0.105
C -0.110 -2.511 0.356
O -0.821 -2.282 1.564
H -0.666 0.144 0.816
H 1.531 1.257 0.617
H 1.485 1.076 -1.138
H -0.573 2.478 -1.213
H 0.814 3.331 -0.513
H -1.191 3.445 0.759
H 1.371 -1.473 -0.781
H 1.430 -1.163 0.955
H -0.801 -2.656 -0.479
H 0.520 -3.401 0.440
H -1.463 -2.984 1.681

C=C(CO/C=C/c1ccco1)[C@@H]1CO1

1.772 eV higher:
26
positions
C 0.268 -3.045 -2.297
C 0.169 -1.751 -2.194
C -0.024 -1.050 -0.819
O 0.984 -0.133 -0.659
C 0.930 0.634 0.540
C 0.001 0.467 1.492
C 0.058 1.318 2.742
C -0.720 1.372 3.787
C -0.245 2.388 4.653
C 0.799 3.000 3.963
O 0.914 2.329 2.754
C 0.080 -0.837 -3.344
C -0.978 -0.815 -4.150
O 0.218 -1.391 -4.577
H 0.383 -3.539 -3.261
H 0.230 -3.655 -1.386
H -0.947 -0.580 -0.732
H 0.000 -1.766 -0.006
H 1.718 1.324 0.600
H -0.803 -0.233 1.370
H -1.670 0.792 3.965
H -0.575 2.724 5.600
H 1.518 3.671 4.144
H 0.798 0.110 -3.223
H -1.824 -1.474 -4.081
H -1.200 0.143 -4.837

Relaxed:
26
positions
C 0.274 -3.047 -2.274
C 0.145 -1.727 -2.144
C -0.053 -1.078 -0.811
O 0.968 -0.104 -0.634
C 0.908 0.620 0.506
C 0.009 0.498 1.494
C 0.033 1.335 2.672
C -0.749 1.356 3.788
C -0.246 2.411 4.615
C 0.799 2.948 3.942
O 0.986 2.307 2.754
C 0.146 -0.813 -3.314
C -0.992 -0.771 -4.240
O 0.231 -1.415 -4.599
H 0.389 -3.493 -3.251
H 0.267 -3.692 -1.408
H -1.027 -0.577 -0.765
H -0.007 -1.821 -0.011
H 1.701 1.351 0.546
H -0.779 -0.239 1.461
H -1.575 0.698 3.991
H -0.613 2.722 5.576
H 1.481 3.750 4.153
H 0.737 0.088 -3.201
H -1.823 -1.444 -4.066
H -1.208 0.138 -4.785

CC(C)(C)[C@@H]1C(=O)N[C@@H]1c1ccc(N)cc1

Relaxed:
34
positions
C -3.250 -1.228 0.528
C -1.908 -0.553 0.225
C -2.134 0.589 -0.764
C -1.333 -0.006 1.531
C -1.022 -1.628 -0.410
C -0.518 -2.770 0.489
O -1.021 -3.581 1.224
N 0.780 -2.544 0.124
C 0.498 -1.455 -0.812
C 1.269 -0.188 -0.576
C 1.951 0.060 0.613
C 2.658 1.240 0.802
C 2.705 2.209 -0.200
N 3.462 3.370 -0.036
C 2.040 1.958 -1.403
C 1.342 0.773 -1.584
H -3.933 -0.507 0.980
H -3.712 -1.602 -0.387
H -3.118 -2.065 1.212
H -1.208 1.123 -0.975
H -2.540 0.213 -1.704
H -2.849 1.302 -0.351
H -1.116 -0.812 2.233
H -2.066 0.654 1.998
H -0.424 0.567 1.365
H -1.563 -2.055 -1.257
H 1.602 -3.114 0.248
H 0.639 -1.757 -1.852
H 1.918 -0.672 1.407
H 3.180 1.411 1.734
H 3.160 4.146 -0.601
H 3.595 3.645 0.923
H 2.082 2.689 -2.201
H 0.841 0.594 -2.528

1.951 eV higher:
34
positions
C -3.245 -1.259 0.482
C -1.917 -0.567 0.237
C -2.130 0.638 -0.719
C -1.248 0.007 1.529
C -0.986 -1.619 -0.457
C -0.481 -2.717 0.528
O -0.925 -3.628 1.267
N 0.801 -2.586 0.142
C 0.518 -1.494 -0.855
C 1.290 -0.169 -0.561
C 1.979 0.042 0.564
C 2.687 1.292 0.837
C 2.762 2.238 -0.270
N 3.424 3.404 -0.054
C 2.054 1.968 -1.443
C 1.366 0.717 -1.574
H -3.963 -0.534 0.995
H -3.636 -1.605 -0.426
H -3.118 -2.030 1.197
H -1.204 1.115 -1.041
H -2.520 0.202 -1.745
H -2.861 1.317 -0.332
H -1.132 -0.772 2.217
H -2.036 0.601 1.974
H -0.433 0.568 1.338
H -1.641 -2.027 -1.285
H 1.607 -3.078 0.306
H 0.601 -1.759 -1.882
H 1.959 -0.656 1.397
H 3.091 1.456 1.722
H 3.067 4.134 -0.664
H 3.625 3.645 0.988
H 2.089 2.706 -2.185
H 0.832 0.529 -2.493

CC(=O)NCC(=N)N

Relaxed:
17
positions
C 1.275 1.796 -1.595
C 0.203 1.162 -0.748
O -0.971 1.146 -1.100
N 0.608 0.622 0.423
C -0.322 0.007 1.354
C -0.637 -1.426 0.991
N -0.117 -2.356 1.700
N -1.487 -1.554 -0.074
H 1.265 1.328 -2.577
H 2.269 1.710 -1.163
H 1.030 2.847 -1.726
H 1.590 0.573 0.623
H 0.122 0.011 2.343
H -1.234 0.602 1.355
H -0.394 -3.275 1.356
H -1.571 -2.453 -0.510
H -1.628 -0.739 -0.654

1.373 eV higher:
17
positions
C 1.249 1.805 -1.509
C 0.172 1.169 -0.747
O -1.019 1.177 -1.133
N 0.590 0.530 0.425
C -0.389 -0.029 1.377
C -0.614 -1.541 1.054
N -0.103 -2.356 1.714
N -1.483 -1.554 -0.002
H 1.264 1.308 -2.551
H 2.260 1.607 -1.184
H 1.003 2.861 -1.728
H 1.626 0.619 0.519
H 0.128 0.007 2.334
H -1.247 0.614 1.380
H -0.444 -3.278 1.420
H -1.600 -2.501 -0.538
H -1.608 -0.671 -0.626